Proton affinities of O=C(O)C1CN(S)CCO1 (calculated, isolated molecules, 298.15 K, from a machine-learned potential, ±0.5 kcal/mol)

| ion formed | atom | proton affinity (kcal/mol) |
| --- | --- | --- |
| O=C(O)C1C[NH+](S)CCO1 | N | 215.0 |
| O=C(O)C1CN([SH2+])CCO1 | S | 192.9 |
| O=C(O)C1CN(S)CC[OH+]1 | O | 192.8 |